Calculated positions (Å) and forces (eV/Å, ±0.009), one bond to hydrogen stretched or pressed. Atoms in the order of the SMILES, hydrogens last

molecule,bond,relaxed length (Å),length (Å),"force on H, away from its neighbour (eV/Å)",energy above the relaxed shape (eV)
N[SiH2]OCc1ccccc1,C4–H15,1.094,1.005,3.629,0.146
NC[C@H]1C=C[C@@H](F)C=C1,C2–H12,1.092,1.004,3.609,0.143
CCC(=O)OO,C2–H10,1.092,1.310,-3.895,0.523
COC/C=C/C(=O)CNC(C)=O,C8–H20,1.094,1.005,3.655,0.148
C=C[C@@H](N/C=C\CC(C)=O)[S@](C)=O,C12–H26,1.087,1.305,-4.048,0.540
C=C[C@@H](C=O)OC(=O)Cc1ccncc1,C15–H26,1.081,1.406,-4.774,1.044

N[SiH2]OCc1ccccc1:

atom x y z Fx Fy Fz
N1 -0.254 -1.755 1.751 0.010 -0.014 0.000
Si2 0.703 -0.527 2.441 0.026 0.008 -0.004
O3 1.779 0.256 1.472 0.032 -0.108 0.077
C4 1.381 1.287 0.578 1.375 -2.520 -1.851
C5 0.401 0.788 -0.449 0.038 -0.075 -0.082
C6 -0.947 1.131 -0.375 0.031 0.013 0.026
C7 -1.865 0.597 -1.276 -0.019 0.006 0.013
C8 -1.437 -0.285 -2.260 0.016 0.002 0.000
C9 -0.089 -0.627 -2.346 -0.007 -0.010 -0.021
C10 0.823 -0.093 -1.447 -0.056 0.025 0.022
H11 0.153 -2.653 1.548 -0.005 0.008 0.002
H12 -0.962 -1.525 1.073 -0.009 0.001 -0.009
H13 -0.224 0.497 2.966 -0.009 0.001 -0.003
H14 1.534 -1.156 3.474 0.000 0.002 0.004
H15 0.973 2.048 1.093 -1.470 2.729 1.887
H16 2.289 1.650 0.097 0.016 -0.055 -0.047
H17 -1.281 1.812 0.397 -0.007 -0.003 -0.004
H18 -2.909 0.869 -1.207 0.014 -0.001 -0.005
H19 -2.147 -0.703 -2.960 -0.008 -0.003 -0.006
H20 0.247 -1.308 -3.115 -0.001 0.000 0.003
H21 1.867 -0.368 -1.502 0.031 -0.005 -0.001

NC[C@H]1C=C[C@@H](F)C=C1:

atom x y z Fx Fy Fz
N1 -0.414 2.078 0.961 -0.078 0.005 -0.027
C2 0.763 1.848 0.143 -2.735 -0.686 -1.886
C3 0.917 0.423 -0.439 -0.069 -0.026 -0.044
C4 1.058 -0.577 0.663 0.029 0.042 -0.005
C5 0.236 -1.609 0.843 -0.020 -0.037 0.020
C6 -0.905 -1.905 -0.070 -0.014 0.009 -0.010
F7 -2.092 -1.912 0.686 0.004 0.005 0.002
C8 -1.056 -0.920 -1.179 0.048 0.009 0.023
C9 -0.225 0.109 -1.350 -0.005 -0.043 0.004
H10 -0.423 1.442 1.748 0.002 -0.013 0.004
H11 -1.253 1.877 0.432 -0.009 -0.004 0.015
H12 1.576 2.057 0.694 2.918 0.740 1.990
H13 0.750 2.559 -0.685 -0.058 -0.008 -0.043
H14 1.843 0.432 -1.026 0.013 -0.001 -0.008
H15 1.873 -0.417 1.361 -0.002 -0.008 -0.003
H16 0.373 -2.288 1.675 -0.001 0.005 -0.012
H17 -0.823 -2.919 -0.468 -0.001 0.007 0.005
H18 -1.882 -1.083 -1.858 -0.022 -0.007 -0.015
H19 -0.385 0.787 -2.181 0.002 0.011 -0.009

CCC(=O)OO:

atom x y z Fx Fy Fz
C1 0.692 1.333 0.849 0.246 -0.137 -0.042
C2 0.468 -0.164 0.692 2.924 -1.473 -0.271
C3 -0.297 -0.479 -0.558 0.220 -0.112 -0.036
O4 -0.259 0.122 -1.604 -0.014 0.021 0.020
O5 -1.060 -1.576 -0.393 -0.002 -0.007 0.025
O6 -1.738 -1.906 -1.617 0.010 0.043 -0.010
H7 1.191 1.736 -0.029 -0.021 0.003 0.024
H8 -0.251 1.859 0.973 -0.065 -0.033 -0.001
H9 1.311 1.527 1.722 -0.018 0.010 -0.005
H10 1.614 -0.790 0.589 -3.438 1.812 0.275
H11 -0.054 -0.595 1.544 0.167 -0.102 0.000
H12 -1.427 -1.170 -2.187 -0.009 -0.025 0.021

COC/C=C/C(=O)CNC(C)=O:

atom x y z Fx Fy Fz
C1 4.198 -2.261 -1.531 -0.013 -0.018 0.003
O2 3.053 -1.600 -1.038 0.009 0.005 -0.001
C3 3.395 -0.618 -0.098 0.007 0.019 -0.024
C4 2.180 0.087 0.389 0.007 -0.016 0.006
C5 0.936 -0.184 -0.008 -0.004 -0.014 0.011
C6 -0.209 0.576 0.534 -0.002 0.055 -0.050
O7 -0.095 1.470 1.350 0.022 0.019 0.018
C8 -1.564 0.172 0.005 0.535 3.311 -0.722
N9 -2.582 0.995 0.588 -0.012 0.062 0.027
C10 -3.882 0.850 0.242 0.012 0.036 0.023
C11 -4.851 1.787 0.921 -0.009 -0.019 0.000
O12 -4.242 0.010 -0.566 -0.009 -0.020 -0.018
H13 3.858 -2.998 -2.252 -0.003 -0.001 0.001
H14 4.738 -2.767 -0.726 0.000 0.002 0.004
H15 4.876 -1.559 -2.024 0.006 0.010 -0.003
H16 4.084 0.116 -0.540 -0.006 -0.008 0.007
H17 3.920 -1.066 0.756 0.004 -0.002 0.009
H18 2.334 0.874 1.119 -0.005 0.006 0.002
H19 0.744 -0.963 -0.734 0.004 0.008 0.001
H20 -1.715 -0.801 0.207 -0.568 -3.534 0.742
H21 -1.562 0.254 -1.086 0.029 0.087 -0.025
H22 -2.274 1.695 1.241 -0.011 0.009 -0.011
H23 -5.532 1.197 1.530 0.001 0.001 -0.003
H24 -4.358 2.526 1.547 0.006 0.005 0.008
H25 -5.438 2.290 0.157 -0.001 -0.001 -0.005

C=C[C@@H](N/C=C\CC(C)=O)[S@](C)=O:

atom x y z Fx Fy Fz
C1 3.738 0.418 -1.777 0.034 0.015 -0.013
C2 2.524 0.054 -1.369 -0.032 -0.013 0.016
C3 1.622 0.933 -0.570 -0.028 -0.043 -0.039
N4 0.247 0.629 -0.777 0.044 -0.012 -0.003
C5 -0.747 1.496 -0.366 -0.057 0.003 -0.004
C6 -2.060 1.216 -0.395 0.022 0.007 -0.001
C7 -2.595 -0.119 -0.850 0.014 -0.001 -0.012
C8 -2.214 -1.152 0.185 -0.026 0.000 0.035
C9 -3.119 -1.306 1.374 0.016 0.000 -0.021
O10 -1.179 -1.788 0.078 0.022 -0.012 -0.012
S11 2.145 0.851 1.234 -0.012 -0.013 0.220
C12 1.824 -0.895 1.495 0.601 -0.498 3.452
O13 1.094 1.584 1.985 0.037 0.001 -0.050
H14 4.372 -0.264 -2.323 -0.004 0.006 0.009
H15 4.124 1.409 -1.579 -0.006 -0.013 -0.003
H16 2.156 -0.945 -1.575 -0.005 0.008 0.000
H17 1.799 1.986 -0.791 0.008 0.003 0.016
H18 0.006 -0.353 -0.778 -0.006 0.000 -0.002
H19 -0.400 2.465 -0.037 0.005 0.006 0.004
H20 -2.751 1.974 -0.063 -0.001 0.004 0.005
H21 -2.151 -0.414 -1.804 -0.009 0.003 0.006
H22 -3.677 -0.072 -0.961 -0.007 0.000 -0.004
H23 -4.052 -1.769 1.050 -0.015 -0.006 -0.004
H24 -3.364 -0.327 1.783 -0.002 0.016 0.005
H25 -2.648 -1.924 2.131 0.007 -0.006 0.004
H26 2.016 -1.099 2.770 -0.604 0.631 -3.953
H27 2.530 -1.489 0.916 0.037 -0.036 0.164
H28 0.794 -1.126 1.231 -0.034 -0.049 0.185

C=C[C@@H](C=O)OC(=O)Cc1ccncc1:

atom x y z Fx Fy Fz
C1 3.562 -1.147 -1.367 -0.038 0.001 -0.002
C2 2.320 -1.619 -1.289 0.027 0.000 -0.001
C3 1.128 -0.859 -1.775 0.003 0.020 -0.016
C4 0.630 -1.488 -3.071 -0.005 -0.001 0.002
O5 -0.392 -2.113 -3.163 -0.001 0.000 0.004
O6 0.120 -0.929 -0.772 0.010 -0.005 0.007
C7 -0.927 -0.104 -0.977 -0.016 0.002 0.016
O8 -0.995 0.672 -1.892 0.001 0.004 -0.026
C9 -1.949 -0.247 0.123 0.018 -0.035 0.032
C10 -1.558 0.629 1.286 -0.193 0.062 -0.356
C11 -0.865 0.121 2.379 0.019 0.099 0.075
C12 -0.501 0.984 3.407 -0.003 -0.030 -0.020
N13 -0.774 2.290 3.412 -0.004 -0.102 -0.042
C14 -1.437 2.769 2.356 -0.166 0.303 -0.209
C15 -1.845 1.991 1.281 -2.025 1.700 -3.123
H16 3.762 -0.153 -1.745 0.005 0.002 -0.002
H17 4.407 -1.741 -1.052 0.010 -0.003 0.006
H18 2.121 -2.612 -0.906 -0.001 -0.005 0.004
H19 1.386 0.181 -1.984 -0.003 -0.014 0.001
H20 1.313 -1.350 -3.926 0.005 0.001 0.001
H21 -2.907 0.064 -0.282 -0.010 0.022 0.009
H22 -2.001 -1.288 0.432 0.010 0.001 -0.006
H23 -0.609 -0.928 2.433 -0.009 -0.003 -0.020
H24 0.036 0.607 4.268 0.007 -0.003 0.014
H25 -1.653 3.830 2.372 0.007 -0.019 0.008
H26 -2.534 2.574 0.203 2.351 -1.999 3.643